Geometry and vibrations of CC(C)COC(=O)[C@@H](O)Cl, C6H11ClO3 (calculated, gas phase, Å, at the energy minimum)

21
CC(C)COC(=O)[C@@H](O)Cl
H -3.822 0.763 -0.711
O -3.754 0.477 -1.633
H 2.397 0.583 2.395
C -2.435 0.235 -1.869
H 2.549 -1.059 1.777
H 2.481 1.510 0.013
H -2.318 -0.499 -2.657
C 1.024 0.120 0.793
H 0.314 0.901 1.075
C -1.722 -0.161 -0.587
C 0.225 -1.087 0.341
H 1.343 0.922 -1.201
H -0.428 -1.450 1.133
O -0.582 -0.788 -0.822
O -2.190 0.101 0.493
Cl -1.555 1.713 -2.457
C 1.921 0.638 -0.323
C 1.834 -0.271 2.022
H 2.640 -0.129 -0.620
H 0.884 -1.886 0.009
H 1.193 -0.631 2.827

Vibrational wavenumbers, cm⁻¹: 41, 51, 68, 99, 177, 219, 232, 257, 276, 305, 337, 375, 424, 434, 505, 567, 639, 739, 810, 842, 895, 939, 956, 963, 990, 1023, 1148, 1163, 1206, 1212, 1239, 1288, 1314, 1339, 1358, 1384, 1410, 1418, 1432, 1478, 1493, 1498, 1504, 1513, 1520, 1792, 3030, 3031, 3052, 3075, 3103, 3108, 3121, 3127, 3137, 3159, 3717
Zero-point energy: 452 kJ/mol
Entropy at 298.15 K (vibrations below 60 cm^-1 counted as 60): 445.6 J/(mol K)
Rotational constants (GHz): 2.005, 0.635, 0.538